**Proton affinities, calculated (gas phase, 298.15 K, ±0.02 eV)**

NC(=O)CCc1cccc(Br)c1:

ion formed: atom | proton affinity (eV)
- NC(=[OH+])CCc1cccc(Br)c1: O | 9.258

COC(=O)C(=N)C[Si](C)(C)C:

- COC(=O)C(=[NH2+])C[Si](C)(C)C: N | 9.892
- COC(=[OH+])C(=N)C[Si](C)(C)C: O | 9.039

CCc1cccc(OCC2CC2)c1:

- CCc1cccc([OH+]CC2CC2)c1: O | 8.591